Computed positions (Å), molecules relaxed and distorted. Atoms in the order of the SMILES, hydrogens last

## NC[C@H]1CC[C@@H](Br)C1

Relaxed:
20
positions
N 1.336 -2.294 -0.658
C 0.905 -1.440 0.447
C 0.717 -0.013 -0.036
C -0.392 0.111 -1.103
C -1.077 1.441 -0.797
C -1.070 1.500 0.720
Br -2.499 0.353 1.434
C 0.300 0.950 1.104
H 0.599 -2.368 -1.346
H 1.513 -3.234 -0.328
H -0.028 -1.770 0.923
H 1.684 -1.463 1.211
H 1.663 0.317 -0.466
H -1.115 -0.699 -0.981
H -0.003 0.065 -2.117
H -2.069 1.544 -1.231
H -0.459 2.270 -1.157
H -1.291 2.477 1.136
H 0.994 1.791 1.163
H 0.290 0.467 2.079

3.6 kcal/mol higher:
20
positions
N 1.336 -2.294 -0.658
C 0.905 -1.440 0.447
C 0.717 -0.013 -0.036
C -0.392 0.111 -1.103
C -1.077 1.441 -0.797
C -1.070 1.500 0.720
Br -2.499 0.353 1.434
C 0.300 0.950 1.104
H 0.599 -2.368 -1.346
H 1.513 -3.234 -0.328
H -0.028 -1.770 0.923
H 1.684 -1.463 1.211
H 1.663 0.317 -0.466
H -1.115 -0.699 -0.981
H -0.003 0.065 -2.117
H -2.069 1.544 -1.231
H -0.397 2.352 -1.194
H -1.291 2.477 1.136
H 0.994 1.791 1.163
H 0.290 0.467 2.079

## CC[C@H](O)C[S@@](C)=O

Relaxed:
20
positions
C 0.019 -1.061 -2.949
C 0.343 -0.033 -1.875
C -0.014 -0.528 -0.486
O -1.398 -0.804 -0.468
C 0.334 0.517 0.573
S 0.222 -0.229 2.211
C 0.186 1.298 3.148
O -1.143 -0.823 2.309
H 0.269 -0.682 -3.938
H -1.039 -1.310 -2.929
H 0.584 -1.978 -2.787
H -0.211 0.891 -2.060
H 1.407 0.213 -1.896
H 0.559 -1.445 -0.281
H -1.638 -1.002 0.449
H 1.358 0.878 0.462
H -0.371 1.348 0.513
H 0.095 1.029 4.197
H 1.115 1.840 2.980
H -0.676 1.881 2.831

8.1 kcal/mol higher:
20
positions
C 0.040 -1.060 -2.931
C 0.385 -0.032 -1.854
C -0.005 -0.516 -0.494
O -1.374 -0.806 -0.485
C 0.351 0.532 0.568
S 0.206 -0.227 2.186
C 0.192 1.300 3.131
O -1.129 -0.798 2.305
H 0.283 -0.673 -3.933
H -1.062 -1.352 -2.915
H 0.572 -2.022 -2.757
H -0.197 0.870 -2.029
H 1.397 0.228 -1.919
H 0.572 -1.413 -0.269
H -1.689 -1.002 0.488
H 1.386 0.864 0.460
H -0.369 1.351 0.490
H 0.076 1.030 4.206
H 1.161 1.844 2.977
H -0.638 1.874 2.837

## N#CC[C@H]1C[C@@H]1c1cccs1

172.0 kcal/mol higher:
20
positions
N 2.262 3.452 -0.363
C 1.959 2.522 0.296
C 1.836 1.491 1.341
C 0.494 0.772 1.173
C -0.697 1.520 0.599
C 0.050 0.477 -0.361
C -0.382 -0.777 -0.644
C -1.638 -1.263 -0.777
C -1.838 -2.636 -1.089
C -0.607 -3.167 -1.015
S 0.570 -2.126 -1.043
H 2.383 0.928 1.447
H 1.761 2.284 2.274
H 0.499 0.111 1.725
H -1.620 1.080 0.753
H -0.602 2.435 0.200
H 0.841 0.905 -1.103
H -2.409 -0.528 -0.653
H -2.651 -3.083 -1.219
H -0.372 -4.207 -1.614

Relaxed:
20
positions
N 2.224 3.472 -0.396
C 2.047 2.659 0.407
C 1.788 1.618 1.401
C 0.546 0.811 1.087
C -0.664 1.447 0.474
C 0.168 0.486 -0.334
C -0.365 -0.852 -0.663
C -1.667 -1.247 -0.800
C -1.801 -2.626 -1.126
C -0.596 -3.255 -1.232
S 0.703 -2.178 -0.932
H 2.663 0.969 1.445
H 1.690 2.102 2.374
H 0.357 0.023 1.804
H -1.630 1.112 0.818
H -0.605 2.490 0.200
H 0.789 0.945 -1.095
H -2.499 -0.568 -0.683
H -2.746 -3.123 -1.280
H -0.401 -4.286 -1.472

## Cc1ccc(CC(=O)C(=O)O)cc1

113.3 kcal/mol higher:
23
positions
C -0.483 -3.068 1.980
C -0.699 -1.813 1.132
C -0.443 -0.491 1.805
C -0.537 0.558 1.260
C -0.569 0.670 -0.226
C -0.557 2.082 -0.977
C 0.993 2.419 -1.129
O 1.630 3.060 -0.444
C 1.642 1.491 -2.272
O 1.047 1.081 -3.185
O 2.923 1.837 -2.230
C -0.692 -0.568 -0.934
C -0.769 -1.746 -0.194
H -1.007 -2.888 2.970
H -1.192 -3.852 1.513
H 0.351 -3.454 2.143
H -0.466 -0.688 2.963
H -0.447 1.567 1.695
H -0.978 1.814 -1.856
H -0.962 2.787 -0.259
H 3.197 2.398 -1.558
H -0.704 -0.540 -1.844
H -0.749 -2.700 -0.710

Relaxed:
23
positions
C -0.644 -3.077 2.018
C -0.640 -1.782 1.257
C -0.513 -0.561 1.920
C -0.484 0.635 1.215
C -0.589 0.639 -0.174
C -0.534 1.949 -0.933
C 0.906 2.317 -1.133
O 1.535 3.069 -0.421
C 1.648 1.646 -2.302
O 1.102 0.954 -3.114
O 2.946 1.937 -2.319
C -0.707 -0.575 -0.845
C -0.738 -1.768 -0.134
H -1.044 -2.941 3.022
H -1.244 -3.829 1.509
H 0.368 -3.471 2.115
H -0.443 -0.547 2.999
H -0.385 1.573 1.747
H -1.018 1.842 -1.902
H -1.009 2.745 -0.362
H 3.102 2.531 -1.566
H -0.769 -0.585 -1.925
H -0.839 -2.704 -0.669

## CP(C)[C@H](C=O)/C=C\c1ccccc1

Relaxed:
29
positions
C -2.416 1.611 2.019
P -2.002 0.337 0.754
C -3.316 0.702 -0.468
C -0.507 1.107 -0.107
C -0.729 2.585 -0.226
O -1.272 3.123 -1.164
C -0.303 0.458 -1.436
C 0.572 -0.513 -1.734
C 1.515 -1.189 -0.828
C 2.795 -1.497 -1.301
C 3.728 -2.121 -0.484
C 3.392 -2.464 0.822
C 2.114 -2.189 1.296
C 1.181 -1.559 0.478
H -2.673 2.580 1.591
H -3.274 1.245 2.582
H -1.589 1.731 2.718
H -3.209 0.048 -1.331
H -3.305 1.742 -0.799
H -4.274 0.484 0.003
H 0.335 0.923 0.565
H -0.405 3.181 0.643
H -0.902 0.871 -2.237
H 0.642 -0.806 -2.776
H 3.059 -1.235 -2.318
H 4.715 -2.341 -0.865
H 4.114 -2.954 1.459
H 1.836 -2.475 2.300
H 0.177 -1.388 0.844

12.8 kcal/mol higher:
29
positions
C -2.395 1.593 1.988
P -2.001 0.336 0.736
C -3.316 0.708 -0.469
C -0.540 1.091 -0.102
C -0.746 2.591 -0.221
O -1.261 3.091 -1.150
C -0.307 0.455 -1.466
C 0.573 -0.523 -1.761
C 1.525 -1.206 -0.820
C 2.787 -1.473 -1.324
C 3.746 -2.127 -0.473
C 3.391 -2.438 0.838
C 2.112 -2.215 1.310
C 1.156 -1.527 0.469
H -2.656 2.570 1.575
H -3.278 1.272 2.564
H -1.592 1.776 2.731
H -3.217 0.058 -1.325
H -3.277 1.761 -0.792
H -4.246 0.489 -0.022
H 0.338 0.904 0.535
H -0.375 3.152 0.669
H -0.880 0.889 -2.248
H 0.642 -0.783 -2.741
H 3.072 -1.224 -2.293
H 4.726 -2.373 -0.849
H 4.103 -2.951 1.445
H 1.836 -2.480 2.270
H 0.191 -1.372 0.835

## CC(=O)Nc1cccc(/C=C/C2CCC2)c1

Relaxed:
33
positions
C -0.103 2.599 4.568
C -0.041 1.960 3.200
O -0.121 0.755 3.059
N 0.116 2.845 2.168
C 0.231 2.585 0.790
C 0.458 3.686 -0.042
C 0.577 3.503 -1.410
C 0.473 2.229 -1.957
C 0.243 1.124 -1.135
C 0.134 -0.203 -1.752
C -0.066 -1.365 -1.118
C -0.172 -2.679 -1.797
C 0.733 -3.844 -1.316
C -0.447 -4.808 -1.560
C -1.388 -3.588 -1.476
C 0.122 1.309 0.247
H 0.752 2.252 5.145
H -0.100 3.687 4.543
H -1.004 2.252 5.066
H 0.179 3.814 2.425
H 0.541 4.677 0.385
H 0.753 4.355 -2.049
H 0.566 2.087 -3.025
H 0.225 -0.218 -2.834
H -0.158 -1.385 -0.036
H -0.074 -2.558 -2.878
H 0.944 -3.743 -0.251
H 1.665 -4.012 -1.851
H -0.599 -5.619 -0.852
H -0.420 -5.216 -2.569
H -1.723 -3.421 -0.453
H -2.244 -3.539 -2.145
H -0.054 0.478 0.907

166.3 kcal/mol higher:
33
positions
C -0.074 2.607 4.501
C 0.074 1.991 3.394
O -0.108 0.931 3.077
N 0.128 2.775 2.102
C 0.134 2.628 0.626
C 0.392 3.684 -0.017
C 0.483 3.530 -1.383
C 0.478 2.388 -1.871
C 0.267 1.128 -1.227
C 0.207 -0.149 -1.669
C -0.053 -1.362 -1.052
C -0.229 -2.704 -1.829
C 0.742 -3.794 -1.327
C -0.462 -4.898 -1.656
C -1.407 -3.524 -1.459
C 0.083 1.336 0.207
H 0.739 2.352 5.035
H 0.013 3.679 4.514
H -1.044 2.380 5.109
H 0.320 3.789 2.317
H 0.574 4.773 0.321
H 0.845 4.412 -2.066
H 0.580 2.134 -2.917
H 0.234 -0.323 -2.746
H -0.335 -1.192 0.035
H -0.004 -2.485 -2.900
H 0.913 -3.689 -0.232
H 1.715 -4.038 -1.866
H -0.732 -5.632 -0.949
H -0.328 -5.161 -2.566
H -1.897 -3.396 -0.536
H -2.313 -3.511 -2.105
H 0.076 0.526 0.889